Reaction thermochemistry (calculated, gas phase, 298.15 K, ±0.6 kcal/mol)

reaction	type	heat of reaction (kcal/mol)	ΔG (kcal/mol)
BrC1C=CCC=C1 + Cl → ClC1C=CCC=C1 + Br	exchange of bromine for chlorine	2.9	2.9
BrC1C=CCC=C1 + ClCl → ClC1(Br)C=CCC=C1 + Cl	chlorination of a saturated carbon	-27.0	-26.3
BrC1C=CCC=C1 + ClCl → ClC1C=CC(Br)C=C1 + Cl	chlorination of a saturated carbon	-28.8	-28.2
BrC1C=CCC=C1 + BrBr → BrC1C=CCC(Br)C1Br	addition of bromine to the C=C bond	-26.5	-14.6
BrC1C=CCC=C1 + O → OC1CCC=CC1Br	addition of water to the C=C bond	-9.8	2.1
BrC1C=CCC=C1 + Cl → ClC1CC=CC(Br)C1	addition of hydrogen chloride to the C=C bond	-14.0	-2.9
BrC1C=CCC=C1 + Br → BrC1C=CCCC1Br	addition of hydrogen bromide to the C=C bond	-15.7	-4.4
BrC1C=CCC=C1 + Br → BrC1C=CCC(Br)C1	addition of hydrogen bromide to the C=C bond	-15.8	-4.7
C#CC1C=CCC=C1 + C → C#C + CC1C=CCC=C1	exchange of groups with methane	4.9	5.1
C#CC1C=CCC=C1 + [H][H] → C=CC1C=CCC=C1	hydrogenation of the C#C bond to C=C	-41.8	-33.0
C#CC1C=CCC=C1 + ClCl → C#CC1C=CC(Cl)C=C1 + Cl	chlorination of a saturated carbon	-29.8	-29.1
C#CC1C=CCC=C1 + [H][H] → C#CC1C=CCCC1	hydrogenation of the C=C bond	-28.0	-18.9
C#CC1C=CCC=C1 + Cl → C#CC1C=CCC(Cl)C1	addition of hydrogen chloride to the C=C bond	-15.4	-4.2
C#CC1C=CCC=C1 + O → C#CC1C=CCC(O)C1	addition of water to the C=C bond	-10.0	1.6
C#CC1C=CCC=C1 + BrBr → C#CC1C=CCC(Br)C1Br	addition of bromine to the C=C bond	-27.9	-15.9
C#CC1C=CCC=C1 + Br → C#CC1C=CCCC1Br	addition of hydrogen bromide to the C=C bond	-16.6	-5.3
C1=CC(C2CO2)C=CC1 + [H][H] → C1=CC(C2CO2)CCC1	hydrogenation of the C=C bond	-27.0	-17.9
C1=CC(C2CO2)C=CC1 + Br → BrC1CCC=CC1C1CO1	addition of hydrogen bromide to the C=C bond	-16.5	-5.3
C1=CC(C2CO2)C=CC1 + O → OC1CC=CC(C2CO2)C1	addition of water to the C=C bond	-9.2	2.3
C1=CC(C2CO2)C=CC1 + Cl → ClC1CC=CC(C2CO2)C1	addition of hydrogen chloride to the C=C bond	-14.6	-3.6
C1=CC(C2CO2)C=CC1 + Cl → ClC1CCC=CC1C1CO1	addition of hydrogen chloride to the C=C bond	-14.6	-3.4
C1=CC(C2CO2)C=CC1 + ClCl → ClC1C=CC(C2CO2)C=C1 + Cl	chlorination of a saturated carbon	-30.0	-29.3
C1=CC(C2CO2)C=CC1 + ClCl → ClC1(C2C=CCC=C2)CO1 + Cl	chlorination of a saturated carbon	-31.8	-30.9
C1=CC(C2CO2)C=CC1 + Br → BrC1CC=CC(C2CO2)C1	addition of hydrogen bromide to the C=C bond	-16.4	-5.4
C=C(C)C1C=CCC=C1 + Br → CC(CBr)C1C=CCC=C1	addition of hydrogen bromide to the C=C bond	-15.1	-3.8
C=C(C)C1C=CCC=C1 + ClCl → C=C(CCl)C1C=CCC=C1 + Cl	chlorination of a saturated carbon	-26.9	-26.3
C=C(C)C1C=CCC=C1 + ClCl → C=C(C)C1(Cl)C=CCC=C1 + Cl	chlorination of a saturated carbon	-30.3	-29.4
C=C(C)C1C=CCC=C1 + [H][H] → C=C(C)C1C=CCCC1	hydrogenation of the C=C bond	-26.3	-16.8
C=C(C)C1C=CCC=C1 + O → C=C(C)C1C=CCCC1O	addition of water to the C=C bond	-9.4	2.8
C=C(C)C1C=CCC=C1 + [H][H] → CC(C)C1C=CCC=C1	hydrogenation of the C=C bond	-27.9	-18.9
C=C(C)C1C=CCC=C1 + Cl → CC(C)(Cl)C1C=CCC=C1	addition of hydrogen chloride to the C=C bond	-17.2	-5.6
C=C(C)C1C=CCC=C1 + BrBr → C=C(C)C1C=CCC(Br)C1Br	addition of bromine to the C=C bond	-27.5	-15.2